# Calculated geometry (isolated molecules, Å, at the energy minimum)

28
C8H16N2OS
H 1.598 -2.636 2.546
C 1.127 -3.043 1.649
H 1.903 -3.316 0.928
O 0.224 -2.112 1.084
S 1.449 0.108 2.044
N -0.902 -0.113 -2.632
C -0.365 1.951 1.099
H 0.313 1.525 -2.930
H -1.824 1.901 -0.995
H 0.983 -0.643 -1.990
H 0.037 1.604 3.207
H -0.259 -1.841 -1.647
H -1.874 -0.329 -2.444
H 1.750 -1.162 0.094
C -0.080 1.036 2.286
C -0.170 -0.208 -0.232
H 0.549 -3.924 1.909
H 0.184 2.886 1.201
H 1.016 1.548 -0.504
C -0.051 -0.772 -1.654
H -0.884 0.317 2.444
H -1.430 2.204 1.106
C -0.704 1.326 -2.585
C 0.844 -0.921 0.664
N -0.852 1.950 -1.280
H -1.163 -0.456 0.160
C -0.025 1.318 -0.253
H -1.396 1.802 -3.277

Structure: CO[C@@H]1SCC[C@@H]2NCNC[C@H]21

28
C8H16N2OS
H -0.544 -1.099 1.307
N -1.438 -1.869 -0.420
C -1.041 -1.950 -1.814
O 1.710 0.097 1.568
H 2.151 1.005 -0.226
H -0.851 -0.675 -3.404
H 1.185 -0.181 -2.421
C -1.751 0.442 0.473
S 0.351 2.235 0.622
H 0.119 1.134 -1.912
C -0.809 -0.748 0.307
H -0.104 -2.519 -1.879
H -1.822 2.356 1.493
C 0.495 -0.366 -0.397
C -1.140 1.519 1.355
H 1.128 -1.256 -0.380
C 1.283 0.691 0.370
N -0.909 -0.621 -2.397
H -2.672 0.084 0.945
H 3.564 1.018 1.620
H -2.440 -1.740 -0.384
H -1.801 -2.506 -2.358
H 2.294 1.813 2.576
H -0.890 1.119 2.338
C 0.274 0.056 -1.856
H -2.014 0.847 -0.505
H 2.982 0.263 3.122
C 2.690 0.849 2.256

Structure: CO[C@@H]1SCC[C@H]2NCNC[C@@H]12

28
C8H16N2OS
H -2.526 -0.719 -2.554
C -0.831 -0.923 -1.442
H 2.495 -2.163 1.806
O 0.743 -1.603 0.849
H -1.254 -1.566 -0.659
H -0.120 2.670 1.397
H -2.034 2.303 0.031
H -0.922 0.365 0.978
H 1.066 -3.203 2.034
C -2.526 0.724 -1.137
H -3.312 1.286 -1.638
H 1.960 -3.241 0.496
C -0.505 0.969 0.156
C 0.445 2.002 0.740
S 2.621 0.308 0.506
H 0.853 2.604 -0.074
C 1.312 -0.780 -0.140
H -0.346 -1.561 -2.181
H 1.824 -1.395 -0.890
H 1.178 0.769 2.360
N -1.559 1.657 -0.587
C 1.571 1.363 1.535
C 1.624 -2.604 1.320
C 0.196 0.012 -0.808
H 2.237 2.118 1.949
N -1.848 -0.115 -2.108
H -2.985 0.110 -0.336
H 0.644 0.612 -1.603

Structure: CO[C@@H]1SCC[C@H]2NCNC[C@H]12